## Conformers of C(=N/c1ccccc1)/c1cnc2c(n1)SCCC2 (computed, isolated molecules, atoms numbered as in the SMILES, hydrogens last, ±0.4 kJ/mol)

conformer: shape | ΔE (kJ/mol)
1: C1-N2-C3-C4 72°; N2-C1-C9-C10 21° | 0.00
2: C1-N2-C3-C4 -113°; N2-C1-C9-C10 23° | 0.05
3: C1-N2-C3-C4 73°; N2-C1-C9-C10 18° | 0.10
4: C1-N2-C3-C4 -120°; N2-C1-C9-C10 31° | 0.25
5: C1-N2-C3-C4 102°; N2-C1-C9-C10 172° | 8.15